Calculated positions (Å), displacements from the relaxed shape (Å), forces (eV/Å, ±0.009) and work on the way back, half of force times distance (eV), distorted molecules. Atoms in the order of the SMILES, hydrogens last

## C=C[C@@H](S/C=C\C(C)C)[C@H]1CO1

atom x y z dx dy dz Fx Fy Fz work
C1 1.19 2.47 2.42 0.02 0.03 -0.01 -3.31 -7.85 1.61 0.16
C2 0.23 1.60 2.01 0.01 -0.03 0.04 0.62 2.19 -1.62 0.06
C3 -0.67 1.96 0.80 0.04 -0.03 -0.06 -2.21 -1.42 2.01 0.08
S4 -0.43 0.92 -0.66 0.00 -0.02 -0.05 -0.02 0.11 0.35 0.01
C5 -0.51 -0.64 0.09 0.00 0.04 0.02 1.58 -2.52 -1.54 0.07
C6 0.25 -1.70 -0.40 0.01 -0.01 -0.01 -1.27 1.59 0.89 0.02
C7 1.33 -1.63 -1.45 0.03 -0.02 0.00 -0.14 -0.44 0.40 0.00
C8 0.77 -2.07 -2.85 0.04 0.00 -0.05 -0.08 -2.46 2.69 0.07
C9 2.53 -2.52 -0.93 0.02 -0.07 0.13 0.83 8.46 -6.88 0.73
C10 -2.20 2.01 1.34 -0.06 -0.03 0.00 3.02 -1.23 -1.66 0.07
C11 -3.36 1.63 0.58 -0.06 -0.10 0.06 0.40 1.14 -4.35 0.20
O12 -2.86 0.76 1.52 -0.03 -0.04 0.02 0.00 -0.87 1.42 -0.03
H13 1.32 3.31 2.05 -0.01 -0.11 0.05 0.92 7.58 -3.74 0.51
H14 1.84 2.22 3.17 0.02 0.07 -0.08 1.47 -0.83 2.07 0.10
H15 0.07 0.64 2.43 -0.01 -0.01 0.01 0.00 -0.48 0.30 0.00
H16 -0.52 2.92 0.39 -0.07 -0.07 -0.11 0.65 1.47 -0.10 0.07
H17 -1.28 -0.81 0.83 -0.01 0.02 0.01 -0.14 0.01 0.24 0.00
H18 0.06 -2.70 0.03 0.01 -0.03 0.00 -0.02 0.34 -0.10 0.01
H19 1.61 -0.58 -1.57 0.00 -0.02 -0.03 0.28 0.02 0.19 0.00
H20 0.38 -3.16 -2.74 0.00 -0.06 -0.01 0.62 1.64 -0.45 0.05
H21 1.50 -2.01 -3.61 0.00 0.01 -0.04 0.70 0.03 -0.76 -0.02
H22 -0.07 -1.45 -3.04 0.03 -0.01 0.06 -0.97 0.69 -0.53 0.03
H23 2.98 -2.14 -0.15 0.06 -0.02 -0.05 1.71 1.13 4.27 0.07
H24 2.26 -3.39 -1.06 0.03 0.11 -0.10 -2.39 -8.83 0.07 0.52
H25 3.28 -2.37 -1.80 -0.01 0.01 0.01 -0.63 -0.28 1.29 -0.01
H26 -2.29 2.68 2.14 -0.01 -0.04 -0.04 -0.26 0.95 1.28 0.04
H27 -3.16 1.35 -0.54 -0.01 -0.07 -0.03 -0.56 0.38 2.26 0.04
H28 -4.21 2.25 0.75 0.04 0.05 -0.01 -0.78 -0.51 0.35 0.03

Sum of the work: 2.89 eV. Energy above the relaxed shape: 2.79 eV

## ClC[C@H]1CC[C@@H](c2cccs2)CC1

atom x y z dx dy dz Fx Fy Fz work
Cl1 2.63 3.79 0.13 0.00 0.00 0.00 -0.06 -0.16 0.03 0.00
C2 1.19 2.99 0.81 0.00 0.00 0.00 -0.68 0.70 -0.45 0.00
C3 1.21 1.50 0.74 -0.10 0.02 -0.05 4.39 -1.42 2.49 0.30
C4 0.12 0.87 1.54 0.00 0.00 0.00 -1.00 0.05 -0.15 0.00
C5 0.19 -0.65 1.56 0.00 0.00 0.00 0.13 0.02 -0.06 0.00
C6 0.32 -1.28 0.17 0.00 0.00 0.00 0.00 0.01 0.02 0.00
C7 -0.98 -1.35 -0.59 0.00 0.00 0.00 -0.04 -0.01 -0.02 0.00
C8 -1.62 -2.50 -0.96 0.00 0.00 0.00 0.02 0.01 0.00 0.00
C9 -2.84 -2.29 -1.66 0.00 0.00 0.00 -0.01 -0.03 -0.01 0.00
C10 -3.12 -0.96 -1.81 0.00 0.00 0.00 0.02 0.02 0.02 0.00
S11 -1.91 0.02 -1.10 0.00 0.00 0.00 -0.01 0.00 -0.01 0.00
C12 1.46 -0.61 -0.61 0.00 0.00 0.00 0.00 0.03 0.11 0.00
C13 1.38 0.91 -0.62 0.00 0.00 0.00 -0.66 0.05 -0.80 0.00
H14 1.07 3.37 1.82 0.00 0.00 0.00 0.01 -0.11 0.02 0.00
H15 0.34 3.32 0.21 0.00 0.00 0.00 -0.04 0.39 0.00 0.00
H16 2.23 1.21 1.32 0.00 0.00 0.00 -1.78 0.51 -1.03 0.00
H17 -0.81 1.20 1.07 0.00 0.00 0.00 -0.34 -0.15 0.18 0.00
H18 0.10 1.25 2.57 0.00 0.00 0.00 0.09 0.05 -0.09 0.00
H19 -0.68 -1.07 2.08 0.00 0.00 0.00 -0.01 0.03 0.00 0.00
H20 1.08 -0.94 2.14 0.00 0.00 0.00 0.00 0.02 -0.01 0.00
H21 0.59 -2.33 0.31 0.00 0.00 0.00 0.00 -0.01 0.00 0.00
H22 -1.21 -3.48 -0.74 0.00 0.00 0.00 0.00 0.00 0.00 0.00
H23 -3.47 -3.08 -2.03 0.00 0.00 0.00 0.00 0.00 0.00 0.00
H24 -3.97 -0.51 -2.29 0.00 0.00 0.00 0.00 0.00 0.00 0.00
H25 1.48 -0.99 -1.63 0.00 0.00 0.00 0.00 0.03 0.00 0.00
H26 2.40 -0.90 -0.14 0.00 0.00 0.00 0.00 0.01 0.02 0.00
H27 2.24 1.32 -1.14 0.00 0.00 0.00 -0.02 0.06 0.13 0.00
H28 0.50 1.24 -1.18 0.00 0.00 0.00 -0.01 -0.13 -0.39 0.00

Sum of the work: 0.30 eV. Energy above the relaxed shape: 0.31 eV